Isomers, calculated (isolated molecules, 298.15 K)

C10H20 (±0.2 kcal/mol)

isomer: ΔH relative to the lowest isomer listed (kcal/mol)
CC(C)[C@@H]1CCC[C@H](C)C1: 0.0
CC(C)[C@@H]1CCC[C@@H](C)C1: 1.4

C15H26FN (±0.3 kcal/mol)

C#C[C@@]1(C(C)(C)C[C@@H](C)CNC)CCC[C@@H]1F: 0.0
C#C[C@@]1(C(C)(C)C[C@H](C)CNC)CCC[C@H]1F: 0.3
C#C[C@@]1(C(C)(C)C[C@H](C)CNC)CCC[C@@H]1F: 0.4
C#C[C@@]1(C(C)(C)C[C@@H](C)CNC)CCC[C@H]1F: 0.6

C13H12O2S (±0.7 kcal/mol)

O=C(O)C[C@@H](c1ccccc1)c1cccs1: 0.0
CC(=O)O[C@@H](c1ccccc1)c1cccs1: 7.2
CC(=O)Oc1cccc(Cc2cccs2)c1: 8.1
COC(=O)[C@@H](c1ccccc1)c1cccs1: 12.4
O=C[C@@H](Cc1cccs1)Oc1ccccc1: 31.6